**Isomers (computed, gas phase, 298.15 K)**

C19H28NO2P (±1.4 kJ/mol)

isomer	ΔH relative to the lowest isomer listed (kJ/mol)
C#C[C@@]1(C[C@H](NC)c2cc(O)cc(P(C)C)c2)CCCCCO1	8.9
C#C[C@@]1(C[C@@H](NC)c2cc(O)cc(P(C)C)c2)CCCCCO1	0.0

C9H9NO2 (±0.9 kJ/mol)

isomer	ΔH relative to the lowest isomer listed (kJ/mol)
NC(=O)/C=C/c1cccc(O)c1	0.0
NC(=O)/C=C\c1cccc(O)c1	15.1

C8H10O2 (±0.8 kJ/mol)

isomer	ΔH relative to the lowest isomer listed (kJ/mol)
OCC/C=C\c1ccco1	6.9
OCC/C=C/c1ccco1	0.0

C6H9ClO2 (±1.7 kJ/mol)

isomer	ΔH relative to the lowest isomer listed (kJ/mol)
O=CCC(CCl)CC=O	126.0
CC(=O)O/C=C\CCCl	100.1
CC(=O)CCC(=O)CCl	77.4
CC#CCC(O)(O)CCl	201.6
ClC/C=C/OC[C@@H]1CO1	299.9
O=C(O)[C@@H]1CC[C@@H](Cl)C1	0.0
O=C(O)C[C@@H](Cl)C1CC1	90.8
CC(=O)[C@@H]1C[C@H](Cl)CO1	110.4
COC(=O)[C@@H]1CC[C@H]1Cl	121.6
O=C(/C=C/CCl)CCO	145.7
CC(=O)C[C@@H](Cl)CC=O	96.7
C=CC[C@@H](Cl)CC(=O)O	65.4

C16H18O (±1.1 kJ/mol)

isomer	ΔH relative to the lowest isomer listed (kJ/mol)
CC(C)(C)c1cccc(/C=C\c2ccco2)c1	13.7
CC(C)(C)c1cccc(/C=C/c2ccco2)c1	0.0

C10H18OSi (±0.9 kJ/mol)

isomer	ΔH relative to the lowest isomer listed (kJ/mol)
CO/C=C/C=C\C=C\[Si](C)(C)C	0.5
CO/C=C/C=C/C=C\[Si](C)(C)C	2.5
CO/C=C/C=C\C=C/[Si](C)(C)C	8.6
CO/C=C/C=C/C=C/[Si](C)(C)C	0.0

C5H8BrClO (±0.8 kJ/mol)

isomer	ΔH relative to the lowest isomer listed (kJ/mol)
Cl[C@@H]1CCC[C@@H](Br)O1	0.0
Cl[C@@H]1CCC[C@H](Br)O1	7.2

C9H12N2S (±0.9 kJ/mol)

isomer	ΔH relative to the lowest isomer listed (kJ/mol)
C1CC[C@@H]2c3snnc3C[C@@H]2C1	0.0
C1CC[C@@H]2c3snnc3C[C@H]2C1	4.5